## Isomers, calculated (isolated molecules, 298.15 K)

### C5H10N2O4 (±0.5 kcal/mol)

| isomer | enthalpy above the lowest of these (kcal/mol) |
| --- | --- |
| N[C@@H](C(=O)O)C(=O)NCCO | 3.3 |
| CC(=O)CC[C@@](N)(O)[N+](=O)[O-] | 74.9 |
| O=[N+]([O-])[C@@H]1CN(CO)CCO1 | 106.6 |
| CO[C@@H](N)C(=O)NCC(=O)O | 13.9 |
| CC(=O)N[C@@H](N)C(=O)OCO | 8.7 |
| NC(=O)COC(=O)[C@@H](N)CO | 8.9 |
| CC(=O)OCNC(=O)NCO | 0.4 |
| CC[C@@H](N)C(=O)OC[N+](=O)[O-] | 82.7 |
| CC(=O)NCOC(=O)NCO | 0.0 |
| COC(=O)CNC(=O)[C@@H](N)O | 9.8 |
| COCOC(=O)NCC(N)=O | 10.1 |
| NCCOC(=O)NCC(=O)O | 3.4 |

### C10H18 (±0.2 kcal/mol)

| isomer | enthalpy above the lowest of these (kcal/mol) |
| --- | --- |
| CC[C@@H]1C[C@H]2CCC[C@@H]1C2 | 0.0 |
| CC[C@@H]1C[C@@H]2CCC[C@H]1C2 | 1.2 |

### C9H16 (±0.4 kcal/mol)

| isomer | enthalpy above the lowest of these (kcal/mol) |
| --- | --- |
| CC(C)[C@@H]1C[C@H]2CC[C@H]21 | 41.3 |
| C1CC[C@@H]2CCC[C@H]2C1 | 0.0 |
| C1CCC[C@H]2C[C@H]2CC1 | 25.7 |

### C14H16N4 (±0.3 kcal/mol)

| isomer | enthalpy above the lowest of these (kcal/mol) |
| --- | --- |
| CNc1cc(/N=C\c2ccc(C)cc2C)cnn1 | 3.7 |
| CNc1cc(/N=C/c2ccc(C)cc2C)cnn1 | 0.0 |